## Enthalpies of isomers (computed, isolated molecules, 298.15 K)

### C11H18S2 (±0.01 eV)

isomer	enthalpy above the lowest of these (eV)
C1C[C@@H]2SC[C@H]3CCSCC[C@@]32C1	0.701
C1C[C@@H]2SC[C@H]3CCSCC[C@]32C1	0.080
C1C[C@@H]2SC[C@@H]3CCSCC[C@]32C1	0.000
C1C[C@@H]2SC[C@@H]3CCSCC[C@@]32C1	0.532

### C6H8BNO2S (±0.009 eV)

isomer	enthalpy above the lowest of these (eV)
OB(O)[N@@]1C[C@@H]1c1cccs1	0.000
OB(O)[N@@]1C[C@H]1c1cccs1	0.037

### C15H18N4O (±0.04 eV)

isomer	enthalpy above the lowest of these (eV)
C=Cc1nccc(C(=O)Cc2nc[nH]c2C(C)(C)C)n1	1.359
OCCc1c(/N=C/c2c[nH]nn2)ccc2c1CCCC2	2.077
CC(C)(C)c1nncc(NC(=O)c2ccccc2)c1N	1.233
Cc1cc(NC(=O)c2cccnc2)nc(C(C)(C)C)n1	0.000
NC(=O)c1cnc(NC[C@@H](N)C2CC2)c2ccccc12	0.939
c1cc(CN[C@@]23NCC[C@@H]2OCN3)c2cnccc2c1	1.484
O=C(Nc1ccc2ccncc2c1)N[C@@H]1CCCCN1	0.010

### C9H8N6O2S (±0.012 eV)

isomer	enthalpy above the lowest of these (eV)
NS(=O)(=O)c1cncnc1/C=N/c1ccncn1	0.000
NS(=O)(=O)c1cncnc1/C=N\c1ccncn1	0.101

### C12H18N4O (±0.012 eV)

isomer	enthalpy above the lowest of these (eV)
c1cnc(N[C@@H]2NC[C@H]3CCCC[C@@H]3O2)cn1	0.000
c1cnc(N[C@@H]2NC[C@H]3CCCC[C@H]3O2)cn1	0.201
c1cnc(N[C@@H]2NC[C@@H]3CCCC[C@H]3O2)cn1	0.005
c1cnc(N[C@@H]2NC[C@@H]3CCCC[C@@H]3O2)cn1	0.260

### C8H9ClO (±0.009 eV)

isomer	enthalpy above the lowest of these (eV)
Cl[C@H]1C=C[C@@H]([C@@H]2CO2)C=C1	0.000
Cl[C@H]1C=C[C@H]([C@@H]2CO2)C=C1	0.000